## Enthalpies of isomers (calculated, gas phase, 298.15 K)

### C10H22N2O4 (±1.1 kJ/mol)

isomer	ΔH relative to the lowest isomer listed (kJ/mol)
CC(C)(C)[C@@H](O)[C@H]1OC[C@@H](NN)[C@H]1C(O)O	14
CC(C)(C)[C@@H](O)[C@@H]1OC[C@@H](NN)[C@@H]1C(O)O	5
CC(C)(C)[C@@H](O)[C@@H]1OC[C@H](NN)[C@H]1C(O)O	2
CC(C)(C)[C@@H](O)[C@@H]1OC[C@@H](NN)[C@H]1C(O)O	0

### C14H19NO3S2 (±1.3 kJ/mol)

isomer	ΔH relative to the lowest isomer listed (kJ/mol)
O=S(=O)(Nc1ccccc1)[C@@H]1CCS[C@H]2OCCC[C@H]21	14
O=S(=O)(Nc1ccccc1)[C@@H]1CCS[C@H]2OCCC[C@@H]21	11
O=S(=O)(Nc1ccccc1)[C@@H]1CCS[C@@H]2OCCC[C@@H]12	5
O=S(=O)(Nc1ccccc1)[C@@H]1CCS[C@@H]2OCCC[C@H]12	0

### C10H14N2O2S (±3 kJ/mol)

isomer	ΔH relative to the lowest isomer listed (kJ/mol)
C#C[C@@H]1SC[C@@]2(OC)[C@@H]1NC[C@H]2C(N)=O	83
O=S(=O)(N[C@@H]1CCc2[nH]ccc21)C1CC1	42
O=S(=O)(N[C@@H]1[C@@H]2CCC[C@@H]21)c1cc[nH]c1	32
C[C@@H](c1ccccc1)[C@H]1N[C@@H]1S(N)(=O)=O	0
c1nnc(CC[C@@]23CCC[C@@H]2OCO3)s1	0

### C14H16F2 (±1.1 kJ/mol)

isomer	ΔH relative to the lowest isomer listed (kJ/mol)
C=C[C@@H](CF)C[C@@H](C=C)c1ccc(F)cc1	2
C=C[C@@H](CF)C[C@H](C=C)c1ccc(F)cc1	0

### C11H18O (±2 kJ/mol)

isomer	ΔH relative to the lowest isomer listed (kJ/mol)
C=C[C@@H](CC)O/C=C/C1CCC1	162
C=C/C=C/OCC(=C)C(C)(C)C	125
CC(C)C/C=C/C(=O)CC1CC1	69
CC(=O)C/C(=C\C(C)C)C1CC1	64
OC[C@@H]1C=CCC[C@H]1C1CCC1	62
CC[C@@H]1CCC(=O)[C@H](C2CC2)C1	0

### C12H19F3N2O2 (±1.2 kJ/mol)

isomer	ΔH relative to the lowest isomer listed (kJ/mol)
NC(=O)[C@@H]1CC[C@@H]2CCNCC[C@@H]2[C@@H]1OC(F)(F)F	21
NC(=O)[C@@H]1CC[C@H]2CCNCC[C@@H]2[C@@H]1OC(F)(F)F	8
NC(=O)[C@@H]1CC[C@@H]2CCNCC[C@@H]2[C@H]1OC(F)(F)F	8
NC(=O)[C@@H]1CC[C@@H]2CCNCC[C@H]2[C@@H]1OC(F)(F)F	0

### C13H18N4O4S2 (±1.4 kJ/mol)

isomer	ΔH relative to the lowest isomer listed (kJ/mol)
Cc1ccc2nc[nH]c2c1S(=O)(=O)[C@@H]1[C@H](NN)C[C@@H]1S(C)(=O)=O	32
Cc1ccc2nc[nH]c2c1S(=O)(=O)[C@@H]1[C@@H](NN)C[C@@H]1S(C)(=O)=O	16
Cc1ccc2nc[nH]c2c1S(=O)(=O)[C@H]1[C@@H](NN)C[C@@H]1S(C)(=O)=O	13
Cc1ccc2nc[nH]c2c1S(=O)(=O)[C@@H]1[C@@H](NN)C[C@H]1S(C)(=O)=O	0

### C10H21BN2O3S (±3 kJ/mol)

isomer	ΔH relative to the lowest isomer listed (kJ/mol)
CN[C@@](C)(B(O)O)N1C[C@@H]2CS[C@@H]2[C@@H](OC)C1	118
OB(O)CN[C@@]1(OCC2CCCC2)CSCN1	0